Calculated positions (Å) and forces (eV/Å, ±0.009), one bond to hydrogen stretched or pressed. Atoms in the order of the SMILES, hydrogens last

molecule	bond	relaxed length (Å)	length (Å)	force on H, away from its neighbour (eV/Å)	energy above the relaxed shape (eV)
COC[C@H]1O[C@@H]1c1ccc(C)cc1	C1–H14	1.093	1.422	-4.255	0.952
CC(C)CC(=O)COc1ccccc1	C7–H24	1.091	1.419	-4.375	0.975

## COC[C@H]1O[C@@H]1c1ccc(C)cc1

27
positions, forces
C -2.434 0.059 4.047 -1.562 2.806 -0.463
O -1.083 0.467 4.158 -0.708 0.029 -0.061
C -0.643 1.189 3.032 0.117 0.051 -0.096
C -0.542 0.349 1.794 -0.028 -0.020 0.010
O -1.724 0.238 0.992 0.016 0.001 -0.006
C -0.605 0.952 0.458 -0.006 -0.012 -0.001
C 0.091 0.350 -0.705 0.016 0.030 -0.017
C -0.010 -1.015 -0.975 0.000 0.005 0.006
C 0.673 -1.566 -2.048 0.011 -0.017 -0.019
C 1.473 -0.777 -2.880 0.011 0.003 0.002
C 2.205 -1.391 -4.039 -0.005 0.000 -0.015
C 1.561 0.585 -2.608 -0.011 -0.002 0.004
C 0.873 1.146 -1.535 -0.004 -0.003 0.030
H -3.281 1.177 3.813 2.499 -3.376 0.680
H -2.577 -0.656 3.236 -0.169 0.313 -0.119
H -2.700 -0.404 4.992 -0.142 0.255 0.003
H -1.309 2.037 2.827 -0.033 -0.038 0.057
H 0.345 1.571 3.289 0.003 -0.021 0.002
H 0.007 -0.582 1.897 0.012 -0.004 -0.001
H -0.756 2.025 0.405 -0.004 0.014 -0.004
H -0.639 -1.632 -0.349 -0.009 -0.011 0.007
H 0.585 -2.626 -2.248 -0.003 0.002 -0.001
H 1.506 -1.801 -4.769 0.003 0.006 0.006
H 2.847 -2.206 -3.708 0.003 -0.003 0.003
H 2.826 -0.654 -4.545 -0.004 -0.002 0.003
H 2.168 1.217 -3.242 0.002 0.001 -0.002
H 0.949 2.209 -1.344 -0.004 -0.011 -0.006

## CC(C)CC(=O)COc1ccccc1

30
positions, forces
C 2.443 -2.501 -0.458 -0.016 -0.029 0.001
C 1.682 -1.797 0.658 -0.027 0.000 -0.001
C 0.287 -2.392 0.818 0.040 -0.029 0.002
C 1.601 -0.305 0.365 0.068 0.089 -0.074
C 1.116 0.530 1.523 -0.342 0.069 0.336
O 1.040 0.117 2.659 0.071 -0.067 -0.062
C 0.794 1.997 1.254 -2.572 1.188 1.975
O 0.411 2.283 -0.073 0.030 -0.001 0.564
C -0.818 1.835 -0.470 -0.078 -0.051 -0.080
C -1.169 2.140 -1.785 0.047 0.027 0.021
C -2.390 1.723 -2.287 -0.004 0.003 -0.038
C -3.271 0.994 -1.490 -0.008 -0.022 0.029
C -2.912 0.691 -0.186 0.016 0.033 -0.042
C -1.686 1.107 0.337 -0.029 -0.041 0.044
H 3.454 -2.107 -0.561 0.014 0.005 -0.005
H 2.514 -3.571 -0.264 -0.003 0.026 0.001
H 1.931 -2.369 -1.414 0.005 0.001 0.005
H 2.224 -1.927 1.596 0.002 -0.006 0.011
H -0.256 -1.918 1.632 -0.009 0.007 0.014
H 0.350 -3.460 1.030 -0.012 0.023 -0.007
H -0.288 -2.264 -0.102 -0.002 0.001 -0.004
H 0.969 -0.113 -0.505 -0.005 -0.009 0.015
H 2.588 0.096 0.098 -0.021 -0.021 0.002
H -0.178 2.427 2.194 3.055 -1.308 -2.846
H 1.709 2.566 1.422 -0.204 0.123 0.148
H -0.473 2.706 -2.389 -0.016 -0.007 0.006
H -2.656 1.966 -3.307 0.000 -0.003 0.010
H -4.222 0.666 -1.884 0.003 0.004 -0.003
H -3.582 0.123 0.444 -0.013 -0.009 0.012
H -1.436 0.855 1.357 0.008 0.003 -0.034